## Computed heats of reaction (isolated molecules, 298.15 K, ±2 kJ/mol)

reaction	type	ΔH (kJ/mol)
C#CCC(C)(C)[N+](=O)[O-] + C (methane) ⇌ C#C (acetylene) + CCC(C)(C)[N+](=O)[O-]	exchange of groups with methane	26.2
C=CC(C)(C)CBr + ClCl (chlorine) ⇌ C=CC(C)(C)C(Cl)Br + Cl (hydrogen chloride)	chlorination of a saturated carbon	-107.1
C=CC(C)(C)CC#N + ClCl (chlorine) ⇌ C=CC(C)(CCl)CC#N + Cl (hydrogen chloride)	chlorination of a saturated carbon	-117.5
C=CC(C)(C)CC(=O)O + [H][H] (hydrogen) ⇌ CCC(C)(C)CC(=O)O	hydrogenation of the C=C bond	-126.5
C=CC(C)(C)CC(C)=O + [H][H] (hydrogen) ⇌ C=CC(C)(C)CC(C)O	hydrogenation of the C=O bond	-51.4
C=CC(C)(C)CC(N)=O + Cl (hydrogen chloride) ⇌ CC(C)(CCCl)CC(N)=O	addition of hydrogen chloride to the C=C bond	-59.1